# Electron affinities of radicals, computed (isolated molecules, 298.15 K, ±0.4 kcal/mol)

| radical | anion | electron affinity (kcal/mol) |
| --- | --- | --- |
| CC1([O])OCCO1 | CC1([O-])OCCO1 | 65.4 |